Electron affinities of radicals, calculated (gas phase, 298.15 K, machine-learned potential, ±0.5 kcal/mol):

radical	anion	electron affinity (kcal/mol)
CC([NH])C1CCCCC1	CC([NH-])C1CCCCC1	21.0
[C]#CC(C)COC	[C-]#CC(C)COC	68.7